Proton affinities (computed, gas phase, 298.15 K, ±0.5 kcal/mol):

O=[N+]([O-])CC(CO)CCl

| ion formed | atom | proton affinity (kcal/mol) |
| --- | --- | --- |
| O=[N+]([O-])CC(C[OH2+])CCl | O | 195.1 |

O=[N+]([O-])c1ccc(CC(CO)c2ccco2)cc1

| ion formed | atom | proton affinity (kcal/mol) |
| --- | --- | --- |
| O=[N+]([O-])c1ccc(CC(C[OH2+])c2ccco2)cc1 | O | 192.9 |

OCC(CB(O)O)c1ccco1

| ion formed | atom | proton affinity (kcal/mol) |
| --- | --- | --- |
| OB(O)CC(C[OH2+])c1ccco1 | O | 206.5 |
| OCC(CB(O)[OH2+])c1ccco1 | O | 195.1 |

OCC(CBr)OC(F)(F)F

| ion formed | atom | proton affinity (kcal/mol) |
| --- | --- | --- |
| [OH2+]CC(CBr)OC(F)(F)F | O | 186.2 |

OCC(CC(F)(F)F)OC(F)(F)F

| ion formed | atom | proton affinity (kcal/mol) |
| --- | --- | --- |
| [OH2+]CC(CC(F)(F)F)OC(F)(F)F | O | 179.5 |
| OCC(CC(F)(F)F)[OH+]C(F)(F)F | O | 172.2 |

OCC(CCCl)C1CO1

| ion formed | atom | proton affinity (kcal/mol) |
| --- | --- | --- |
| OCC(CCCl)C1C[OH+]1 | O | 204.5 |